## Enthalpies of isomers, computed (isolated molecules, 298.15 K, machine-learned potential, ±0.3 kcal/mol)

### C19H35N3OSi

isomer	ΔH relative to the lowest isomer listed (kcal/mol)
CC(C)(C)C[Si](C)(C)[C@H]1OCC[C@]2(NCc3cc[nH]n3)CCC[C@@H]12	9.7
CC(C)(C)C[Si](C)(C)[C@H]1OCC[C@@]2(NCc3cc[nH]n3)CCC[C@H]12	3.7
CC(C)(C)C[Si](C)(C)[C@H]1OCC[C@]2(NCc3cc[nH]n3)CCC[C@H]12	2.5
CC(C)(C)C[Si](C)(C)[C@H]1OCC[C@@]2(NCc3cc[nH]n3)CCC[C@@H]12	0.0

### C11H20OSi

isomer	ΔH relative to the lowest isomer listed (kcal/mol)
C=CC/C=C\[C@H](OC=C)[Si](C)(C)C	0.1
C=CC/C=C/[C@H](OC=C)[Si](C)(C)C	0.0

### C17H29N2O3P

isomer	ΔH relative to the lowest isomer listed (kcal/mol)
CCO[C@]1(C)C[C@@H](P(C)C)OC[C@@]1(CCO)Cc1ncccn1	2.2
CCO[C@]1(C)C[C@H](P(C)C)OC[C@]1(CCO)Cc1ncccn1	1.8
CCO[C@]1(C)C[C@H](P(C)C)OC[C@@]1(CCO)Cc1ncccn1	1.5
CCO[C@]1(C)C[C@@H](P(C)C)OC[C@]1(CCO)Cc1ncccn1	0.0

### C8H12O2S

isomer	ΔH relative to the lowest isomer listed (kcal/mol)
C=C(C)C(=C)/C=C\S(C)(=O)=O	3.0
C=C(C)C(=C)/C=C/S(C)(=O)=O	0.0